## Enthalpies of isomers (calculated, gas phase, 298.15 K)

### C9H13F3N2O4 (±3 kJ/mol)

| isomer | ΔH relative to the lowest isomer listed (kJ/mol) |
| --- | --- |
| CC(C)C[C@@H](O)ONc1nc(OC(F)(F)F)co1 | 187 |
| O=C(O)[C@@]1(OCC(F)(F)F)C[C@H]2NCO[C@H]2CN1 | 0 |
| O/N=C(/OC(F)(F)F)[C@@H]1CCO[C@H]2NCO[C@H]2C1 | 210 |

### C10H10N2O2 (±1 kJ/mol)

| isomer | ΔH relative to the lowest isomer listed (kJ/mol) |
| --- | --- |
| COc1ccc(C/C(C#N)=N\O)cc1 | 1 |
| COc1ccc(C/C(C#N)=N/O)cc1 | 0 |